Conformers (computed, isolated molecules, atoms numbered as in the SMILES, hydrogens last, ±0.004 eV)

**CC(=O)[C@H]1O[C@@H]2[C@@H](C[C@H]2NN)[C@H]1O[C@@H](C)C(C)(C)C**

{"conformer": "1", "shape": "C1-C2-C4-O5 0°; C8-C9-N10-N11 -64°; C9-N10-N11-H30 31°; C7-C12-O13-C14 -126°; C12-O13-C14-C15 68°", "energy_above_the_lowest_ev": 0.000}
{"conformer": "2", "shape": "C1-C2-C4-O5 -19°; C8-C9-N10-N11 58°; C9-N10-N11-H30 -150°; C7-C12-O13-C14 -100°; C12-O13-C14-C15 66°", "energy_above_the_lowest_ev": 0.047}
{"conformer": "3", "shape": "C1-C2-C4-O5 151°; C8-C9-N10-N11 -178°; C9-N10-N11-H30 29°; C7-C12-O13-C14 -74°; C12-O13-C14-C15 112°", "energy_above_the_lowest_ev": 0.049}
{"conformer": "4", "shape": "C1-C2-C4-O5 150°; C8-C9-N10-N11 -79°; C9-N10-N11-H30 -30°; C7-C12-O13-C14 -76°; C12-O13-C14-C15 97°", "energy_above_the_lowest_ev": 0.074}

**CC(=O)[C@H]1OC[C@H](C#N)[C@@H]2[C@H]1NC[C@@H]2NC(=O)c1nnsn1**

{"conformer": "1", "shape": "C1-C2-C4-O5 23°; C13-C14-N15-C16 170°; C14-N15-C16-O17 -8°; N15-C16-C18-N19 0°; C2 on C4 equatorial; C8 on C7 equatorial; C14 on C10 equatorial; N12 on C11 axial", "energy_above_the_lowest_ev": 0.000}
{"conformer": "2", "shape": "C1-C2-C4-O5 -15°; C13-C14-N15-C16 -41°; C14-N15-C16-O17 -2°; N15-C16-C18-N19 -4°; C2 on C4 equatorial; C8 on C7 equatorial; C14 on C10 equatorial; N12 on C11 axial", "energy_above_the_lowest_ev": 0.077}
{"conformer": "3", "shape": "C1-C2-C4-O5 -17°; C13-C14-N15-C16 -40°; C14-N15-C16-O17 0°; N15-C16-C18-N19 178°; C2 on C4 equatorial; C8 on C7 equatorial; C14 on C10 equatorial; N12 on C11 axial", "energy_above_the_lowest_ev": 0.112}
{"conformer": "4", "shape": "C1-C2-C4-O5 4°; C13-C14-N15-C16 64°; C14-N15-C16-O17 -6°; N15-C16-C18-N19 171°; C2 on C4 equatorial; C8 on C7 equatorial; C14 on C10 equatorial; N12 on C11 axial", "energy_above_the_lowest_ev": 0.129}
{"conformer": "5", "shape": "C1-C2-C4-O5 -12°; C13-C14-N15-C16 167°; C14-N15-C16-O17 -8°; N15-C16-C18-N19 177°; C2 on C4 equatorial; C8 on C7 equatorial; C14 on C10 equatorial; N12 on C11 axial", "energy_above_the_lowest_ev": 0.156}